Calculated bonds broken and formed (isolated molecules, 298.15 K, bond dissociation enthalpies in kJ/mol, ±3 kJ/mol):

C#Cc1cc(Br)cc(S(C)(=O)=O)c1 + CCl (chloromethane) → C (methane) + C#Cc1cc(S(C)(=O)=O)cc(Br)c1Cl: ΔH -7.5 kJ/mol
  broken: H-C in C#Cc1cc(Br)cc(S(C)(=O)=O)c1 483.5, C-Cl in CCl (chloromethane) 349.7
  formed: H-C in C (methane) 438.0, C-Cl in C#Cc1cc(S(C)(=O)=O)cc(Br)c1Cl 402.7